Computed conformers (isolated molecules, atoms numbered as in the SMILES, hydrogens last, ±0.4 kJ/mol):

C1C[C@H]2CCC[C@]23CCNC[C@@H]3C1

| conformer | shape | ΔE (kJ/mol) |
| --- | --- | --- |
| 1 | differs in other angles | 0.00 |
| 2 | differs in other angles | 14.12 |
| 3 | differs in other angles | 17.76 |
| 4 | differs in other angles | 18.59 |
| 5 | differs in other angles | 26.80 |

C1C[C@H]2CCC[C@@]23CCNC[C@H]3C1

| conformer | shape | ΔE (kJ/mol) |
| --- | --- | --- |
| 1 | C4 on C3 equatorial; C6 on C7 equatorial; C8 on C7 axial; C11 on C12 equatorial; C6 on C7 axial; C3 on C7 equatorial; C13 on C12 axial | 0.00 |
| 2 | C4 on C3 equatorial; C6 on C7 equatorial; C8 on C7 axial; C11 on C12 equatorial; C6 on C7 axial; C3 on C7 equatorial; C13 on C12 axial | 2.18 |
| 3 | differs in other angles | 26.49 |

C1C[C@H]2CCC[C@@]23CCNC[C@@H]3C1

| conformer | shape | ΔE (kJ/mol) |
| --- | --- | --- |
| 1 | differs in other angles | 0.00 |
| 2 | differs in other angles | 7.21 |
| 3 | differs in other angles | 8.67 |

C1C[C@H]2CCC[C@]23CCNCN[C@H]3C1

| conformer | shape | ΔE (kJ/mol) |
| --- | --- | --- |
| 1 | C4 on C3 equatorial; C6 on C7 axial; C8 on C7 equatorial; N12 on C13 equatorial | 0.00 |
| 2 | C4 on C3 equatorial; C6 on C7 axial; C8 on C7 equatorial; N12 on C13 equatorial | 0.27 |
| 3 | C4 on C3 equatorial; C6 on C7 axial; C8 on C7 equatorial; N12 on C13 equatorial | 5.47 |
| 4 | differs in other angles | 16.25 |
| 5 | C4 on C3 equatorial; C6 on C7 axial; C8 on C7 equatorial; N12 on C13 equatorial | 19.20 |